## Computed conformers of CC[C@]1(S(N)(=O)=O)CC[C@@H](Cl)SC1 (isolated molecules, atoms numbered as in the SMILES, hydrogens last, from a machine-learned potential, ±0.4 kJ/mol)

conformer	shape	ΔE (kJ/mol)
1	C1-C2-C3-S4 76°; C2-C3-S4-N5 176°; C3-S4-N5-H19 117°; C2 on C3 axial; S4 on C3 equatorial; Cl11 on C10 axial	0.00
2	C1-C2-C3-S4 77°; C2-C3-S4-N5 59°; C3-S4-N5-H19 121°; C2 on C3 axial; S4 on C3 equatorial; Cl11 on C10 axial	2.72
3	C1-C2-C3-S4 161°; C2-C3-S4-N5 177°; C3-S4-N5-H19 118°; C2 on C3 axial; S4 on C3 equatorial; Cl11 on C10 axial	15.76
4	C1-C2-C3-S4 -56°; C2-C3-S4-N5 77°; C3-S4-N5-H19 -111°	15.94
5	C1-C2-C3-S4 70°; C2-C3-S4-N5 176°; C3-S4-N5-H19 -114°	16.33